# Computed proton affinities (gas phase, 298.15 K, ±2 kJ/mol)

## CS(=O)(=O)CC#CCC=O

| ion formed | atom | proton affinity (kJ/mol) |
| --- | --- | --- |
| CS(=O)(=[OH+])CC#CCC=O | O | 863.8 |

## CS(=O)(=O)CC#CCCN

| ion formed | atom | proton affinity (kJ/mol) |
| --- | --- | --- |
| CS(=O)(=O)CC#CCC[NH3+] | N | 966.0 |

## CS(=O)(=O)CC#CCCO

| ion formed | atom | proton affinity (kJ/mol) |
| --- | --- | --- |
| CS(=O)(=[OH+])CC#CCCO | O | 867.3 |
| CS(=O)(=O)CC#CCC[OH2+] | O | 867.1 |

## CS(=O)(=O)CC#CCF

| ion formed | atom | proton affinity (kJ/mol) |
| --- | --- | --- |
| CS(=O)(=[OH+])CC#CCF | O | 798.3 |

## CS(=O)(=O)CC#CCN

| ion formed | atom | proton affinity (kJ/mol) |
| --- | --- | --- |
| CS(=O)(=O)CC#CC[NH3+] | N | 926.4 |

## CS(=O)(=O)CC#CCS(C)(=O)=O

| ion formed | atom | proton affinity (kJ/mol) |
| --- | --- | --- |
| CS(=O)(=O)CC#CCS(C)(=O)=[OH+] | O | 857.2 |

## CS(=O)(=O)CC#CCc1ccccc1

| ion formed | atom | proton affinity (kJ/mol) |
| --- | --- | --- |
| CS(=O)(=[OH+])CC#CCc1ccccc1 | O | 834.3 |

## CSCC#CCC(C)(C)C

| ion formed | atom | proton affinity (kJ/mol) |
| --- | --- | --- |
| C[SH+]CC#CCC(C)(C)C | S | 848.5 |

## CSCC#CCC(C)=O

| ion formed | atom | proton affinity (kJ/mol) |
| --- | --- | --- |
| C[SH+]CC#CCC(C)=O | S | 864.1 |
| CSCC#CCC(C)=[OH+] | O | 856.3 |

## CSCC#CCC(C)C

| ion formed | atom | proton affinity (kJ/mol) |
| --- | --- | --- |
| C[SH+]CC#CCC(C)C | S | 848.5 |

## CSCC#CCC(F)(F)F

| ion formed | atom | proton affinity (kJ/mol) |
| --- | --- | --- |
| C[SH+]CC#CCC(F)(F)F | S | 830.0 |

## CSCC#CCC1CC1

| ion formed | atom | proton affinity (kJ/mol) |
| --- | --- | --- |
| C[SH+]CC#CCC1CC1 | S | 849.2 |